Calculated positions (Å) and forces (kcal/mol/Å, ±0.2), distorted molecules. Atoms in the order of the SMILES, hydrogens last

COCCc1ccc(C)cc1

Energy above the relaxed shape: 153.3 kcal/mol

atom x y z Fx Fy Fz
C1 0.769 -2.189 3.874 -2.9 226.1 142.3
O2 -0.246 -1.203 3.434 74.8 -21.0 -61.4
C3 0.199 -0.924 2.059 -36.8 21.2 -35.6
C4 -0.921 0.217 1.534 300.3 48.2 -102.6
C5 -0.478 0.472 -0.025 -35.4 14.8 128.4
C6 -1.188 -0.324 -0.900 11.7 9.1 -13.8
C7 -0.890 0.059 -2.195 -30.7 -84.2 -23.6
C8 0.132 0.995 -2.435 -138.9 -105.4 -214.9
C9 0.159 1.251 -3.923 103.2 78.7 -84.3
C10 0.681 1.755 -1.622 24.1 30.1 181.4
C11 0.411 1.536 -0.280 -78.8 -127.1 -87.0
H12 1.815 -1.734 3.964 -34.8 -17.0 -9.1
H13 0.343 -2.367 4.842 14.1 -6.3 24.1
H14 0.680 -2.987 3.441 -10.0 -192.5 -127.4
H15 1.252 -0.493 1.901 -30.2 -13.1 21.6
H16 0.148 -1.858 1.357 -1.8 30.7 33.0
H17 -0.645 0.912 2.231 -6.8 56.2 31.5
H18 -1.635 -0.308 1.654 -231.8 -129.9 30.1
H19 -1.893 -1.104 -0.517 16.1 20.2 -18.2
H20 -1.376 -0.612 -3.059 28.7 47.8 38.5
H21 -0.591 1.075 -4.690 -24.1 -8.4 26.8
H22 1.035 0.761 -4.484 -17.7 5.0 27.7
H23 0.491 2.444 -4.261 -22.9 -67.5 33.5
H24 1.368 2.418 -1.750 87.4 97.0 -45.0
H25 0.533 2.055 0.519 43.3 87.2 104.1

CC(=O)NN[C@@H](C(=O)O)c1ccc([N+](=O)[O-])cc1

Energy above the relaxed shape: 18.4 kcal/mol

atom x y z Fx Fy Fz
C1 -3.404 0.292 3.499 36.6 6.8 -11.1
C2 -2.626 0.373 2.154 -47.3 4.1 68.5
O3 -2.700 1.326 1.447 -4.3 55.6 -38.5
N4 -1.929 -0.678 1.823 20.2 -65.7 37.5
N5 -1.214 -0.745 0.682 10.2 5.9 -60.8
C6 0.021 0.054 0.728 -10.5 12.6 5.5
C7 0.961 -0.617 1.746 12.6 108.5 -57.3
O8 0.818 -1.642 2.245 -15.0 -98.9 48.4
O9 2.012 0.207 1.956 1.8 1.8 -0.7
C10 0.639 0.119 -0.650 6.5 -16.5 -5.0
C11 0.908 1.316 -1.314 -10.7 -25.2 10.2
C12 1.474 1.324 -2.600 -16.6 40.5 54.8
C13 1.825 0.175 -3.158 -3.0 -99.5 6.4
N14 2.434 0.148 -4.457 2.7 5.7 -13.1
O15 2.610 1.207 -4.983 5.0 62.0 -15.1
O16 2.739 -0.872 -5.015 1.7 -51.6 5.7
C17 1.569 -1.089 -2.533 8.1 -4.8 -12.6
C18 0.966 -1.101 -1.273 8.8 -16.4 -18.1
H19 -3.236 -0.654 4.014 -4.7 2.1 -0.2
H20 -3.040 1.121 4.125 -2.2 -8.3 -4.5
H21 -4.435 0.479 3.296 -15.1 -2.2 -2.5
H22 -1.834 -1.480 2.437 -2.9 8.8 -6.0
H23 -1.812 -0.337 -0.059 12.9 -8.2 10.6
H24 -0.214 1.088 1.050 7.3 -9.6 2.5
H25 2.627 -0.238 2.548 0.7 -1.9 2.5
H26 0.609 2.192 -0.778 2.7 15.8 -4.6
H27 1.689 2.254 -3.033 4.3 21.4 -18.0
H28 1.869 -2.046 -3.061 -10.3 34.0 16.9
H29 0.773 -2.097 -0.823 0.6 23.2 -1.4

COC/C=N/C(=O)CN

Energy above the relaxed shape: 9.2 kcal/mol

atom x y z Fx Fy Fz
C1 3.266 0.254 -2.226 35.7 -13.5 57.3
O2 2.308 -0.293 -1.279 50.8 -16.1 -47.7
C3 1.536 0.708 -0.812 -13.2 27.4 55.8
C4 0.553 0.078 0.140 32.5 -18.9 12.3
N5 -0.578 0.569 0.364 -25.0 11.5 10.8
C6 -1.369 -0.058 1.390 -4.8 5.7 -69.3
O7 -0.959 -0.362 2.446 23.9 -10.1 58.8
C8 -2.764 -0.302 0.921 -38.6 24.8 38.0
N9 -3.656 -0.956 1.891 13.6 -14.5 -17.7
H10 3.913 -0.562 -2.552 -10.1 0.1 -3.7
H11 3.975 0.965 -1.681 -24.6 -13.6 -13.8
H12 2.799 0.754 -3.031 -14.3 10.1 -19.6
H13 1.007 1.228 -1.583 -9.2 12.7 -13.2
H14 2.157 1.462 -0.208 -17.2 -15.5 -15.9
H15 0.944 -0.824 0.697 -8.8 17.3 -12.4
H16 -3.233 0.670 0.726 8.2 0.6 -5.0
H17 -2.774 -0.813 -0.005 2.5 -15.0 -21.2
H18 -3.302 -1.897 2.033 -4.2 0.5 2.6
H19 -3.581 -0.518 2.793 2.8 6.4 3.8